**Computed reaction enthalpies from bond strengths (isolated molecules, 298.15 K, bond dissociation enthalpies in kcal/mol, ±0.6 kcal/mol)**

C=Cc1cccc(C(=O)NCCN)c1 + hydrogen peroxide (OO) -> C=Cc1cccc(C(=O)O)c1 + NCCNO: ΔH -24.9 kcal/mol
  broken: C-N in C=Cc1cccc(C(=O)NCCN)c1 97.2, O-O in hydrogen peroxide (OO) 50.1
  formed: C-O in C=Cc1cccc(C(=O)O)c1 109.6, N-O in NCCNO 62.6